Heats of reaction, calculated (isolated molecules, 298.15 K, machine-learned potential, ±3 kJ/mol)

| reaction | heat of reaction (kJ/mol) | Gibbs energy of reaction (kJ/mol) |
| --- | --- | --- |
| CN(C)c1cc(C#N)ccn1 + water, O ⇌ CN(C)c1cc(C(N)=O)ccn1 | -76 | -28 |